## Conformers, computed (isolated molecules, atoms numbered as in the SMILES, hydrogens last, ±0.4 kJ/mol)

### CO/C=C/C=C/C=C/CO

| conformer | shape | relative energy (kJ/mol) |
| --- | --- | --- |
| 1 | C1-O2-C3-C4 0°; C3-C4-C5-C6 180°; C5-C6-C7-C8 180°; C7-C8-C9-O10 -119°; C8-C9-O10-H22 53° | 0.0 |
| 2 | C1-O2-C3-C4 0°; C3-C4-C5-C6 180°; C5-C6-C7-C8 179°; C7-C8-C9-O10 -8°; C8-C9-O10-H22 -61° | 2.9 |
| 3 | C1-O2-C3-C4 0°; C3-C4-C5-C6 180°; C5-C6-C7-C8 180°; C7-C8-C9-O10 -113°; C8-C9-O10-H22 -57° | 6.4 |
| 4 | C1-O2-C3-C4 -172°; C3-C4-C5-C6 -179°; C5-C6-C7-C8 -179°; C7-C8-C9-O10 120°; C8-C9-O10-H22 -53° | 8.1 |
| 5 | C1-O2-C3-C4 172°; C3-C4-C5-C6 179°; C5-C6-C7-C8 179°; C7-C8-C9-O10 0°; C8-C9-O10-H22 180° | 13.2 |

### CO/C=C/C=C/C=C\CO

| conformer | shape | relative energy (kJ/mol) |
| --- | --- | --- |
| 1 | C1-O2-C3-C4 0°; C3-C4-C5-C6 180°; C5-C6-C7-C8 -180°; C7-C8-C9-O10 -119°; C8-C9-O10-H22 53° | 0.0 |
| 2 | C1-O2-C3-C4 -172°; C3-C4-C5-C6 -179°; C5-C6-C7-C8 -179°; C7-C8-C9-O10 -119°; C8-C9-O10-H22 52° | 8.0 |
| 3 | C1-O2-C3-C4 0°; C3-C4-C5-C6 180°; C5-C6-C7-C8 -180°; C7-C8-C9-O10 0°; C8-C9-O10-H22 179° | 9.8 |
| 4 | C1-O2-C3-C4 -174°; C3-C4-C5-C6 -180°; C5-C6-C7-C8 -179°; C7-C8-C9-O10 -134°; C8-C9-O10-H22 -172° | 13.2 |

### CO/C=C/C=C\C=C/CO

| conformer | shape | relative energy (kJ/mol) |
| --- | --- | --- |
| 1 | C1-O2-C3-C4 0°; C3-C4-C5-C6 -180°; C5-C6-C7-C8 180°; C7-C8-C9-O10 119°; C8-C9-O10-H22 -55° | 0.0 |
| 2 | C1-O2-C3-C4 0°; C3-C4-C5-C6 -180°; C5-C6-C7-C8 -180°; C7-C8-C9-O10 -136°; C8-C9-O10-H22 -174° | 4.9 |
| 3 | C1-O2-C3-C4 0°; C3-C4-C5-C6 178°; C5-C6-C7-C8 -51°; C7-C8-C9-O10 -132°; C8-C9-O10-H22 59° | 6.8 |
| 4 | C1-O2-C3-C4 -1°; C3-C4-C5-C6 -178°; C5-C6-C7-C8 52°; C7-C8-C9-O10 -117°; C8-C9-O10-H22 -62° | 7.1 |
| 5 | C1-O2-C3-C4 172°; C3-C4-C5-C6 179°; C5-C6-C7-C8 -178°; C7-C8-C9-O10 -119°; C8-C9-O10-H22 53° | 8.2 |

### CO/C=C/C=C\C=C\CO

| conformer | shape | relative energy (kJ/mol) |
| --- | --- | --- |
| 1 | C1-O2-C3-C4 0°; C3-C4-C5-C6 179°; C5-C6-C7-C8 179°; C7-C8-C9-O10 -119°; C8-C9-O10-H22 54° | 0.0 |
| 2 | C1-O2-C3-C4 0°; C3-C4-C5-C6 179°; C5-C6-C7-C8 178°; C7-C8-C9-O10 -8°; C8-C9-O10-H22 -62° | 1.9 |
| 3 | C1-O2-C3-C4 0°; C3-C4-C5-C6 179°; C5-C6-C7-C8 179°; C7-C8-C9-O10 -125°; C8-C9-O10-H22 -170° | 5.6 |
| 4 | C1-O2-C3-C4 171°; C3-C4-C5-C6 -180°; C5-C6-C7-C8 -180°; C7-C8-C9-O10 1°; C8-C9-O10-H22 -179° | 12.8 |
| 5 | C1-O2-C3-C4 -175°; C3-C4-C5-C6 -179°; C5-C6-C7-C8 178°; C7-C8-C9-O10 -126°; C8-C9-O10-H22 -169° | 13.8 |

### CC(=O)N[C@H](c1ccccc1)c1ccc(Cl)cc1

| conformer | shape | relative energy (kJ/mol) |
| --- | --- | --- |
| 1 | C1-C2-N4-C5 177°; C2-N4-C5-C6 -151°; N4-C5-C6-C7 -84°; N4-C5-C12-C13 11° | 0.0 |
| 2 | C1-C2-N4-C5 -170°; C2-N4-C5-C6 -146°; N4-C5-C6-C7 11°; N4-C5-C12-C13 -92° | 0.0 |
| 3 | C1-C2-N4-C5 -169°; C2-N4-C5-C6 -146°; N4-C5-C6-C7 -166°; N4-C5-C12-C13 -92° | 0.1 |
| 4 | C1-C2-N4-C5 174°; C2-N4-C5-C6 -97°; N4-C5-C6-C7 -80°; N4-C5-C12-C13 165° | 0.7 |
| 5 | C1-C2-N4-C5 -180°; C2-N4-C5-C6 -86°; N4-C5-C6-C7 -10°; N4-C5-C12-C13 -85° | 1.7 |

### C[C@H](CCO)C(=O)NCCc1ccccc1

| conformer | shape | relative energy (kJ/mol) |
| --- | --- | --- |
| 1 | C1-C2-C3-C4 -61°; C2-C3-C4-O5 -72°; C3-C4-O5-H25 72°; C1-C2-C6-O7 41°; C2-C6-N8-C9 -172°; hydrogen bond O5-H···O7 1.94 Å | 0.0 |
| 2 | C1-C2-C3-C4 -36°; C2-C3-C4-O5 -62°; C3-C4-O5-H25 -75°; C1-C2-C6-O7 -121°; C2-C6-N8-C9 174°; hydrogen bond N8-H···O5 1.96 Å | 5.8 |
| 3 | C1-C2-C3-C4 157°; C2-C3-C4-O5 75°; C3-C4-O5-H25 -55°; C1-C2-C6-O7 -163°; C2-C6-N8-C9 167°; hydrogen bond O5-H···O7 1.83 Å | 8.3 |
| 4 | C1-C2-C3-C4 -85°; C2-C3-C4-O5 58°; C3-C4-O5-H25 -174°; C1-C2-C6-O7 -146°; C2-C6-N8-C9 177° | 10.9 |
| 5 | C1-C2-C3-C4 65°; C2-C3-C4-O5 59°; C3-C4-O5-H25 180°; C1-C2-C6-O7 62°; C2-C6-N8-C9 -174° | 14.9 |